## Calculated enthalpies of isomers (isolated molecules, 298.15 K, from a machine-learned potential, ±0.02 eV)

### C11H13NO4S

isomer                             enthalpy above the lowest of these (eV)
COCCC(=O)SCc1ccc([N+](=O)[O-])cc1  1.050
CNc1ccc(S(=O)(=O)COC)c2cocc12      0.000

### C6H7BO2

isomer              enthalpy above the lowest of these (eV)
C#C/C=C/C=C/B(O)O   0.000
CC#CCC#CB(O)O       0.478
C#CC(=C)/C=C/B(O)O  0.041
C#CCC#CCB(O)O       0.760

### C6H8N2O3

isomer                      enthalpy above the lowest of these (eV)
C#CCN(C)C(=O)C[N+](=O)[O-]  0.900
CN(C[N+](=O)[O-])c1ccco1    0.000